**Calculated deprotonation enthalpy by substituent (gas phase, 298.15 K, ±2 kJ/mol)**

substituent	molecule	product	deprotonation enthalpy (kJ/mol)
nitro	N#CN1CCC([N+](=O)[O-])CC1	N#CN1CC[C-]([N+](=O)[O-])CC1	1441.9
formyl	N#CN1CCC(C=O)CC1	N#CN1CC[C-](C=O)CC1	1466.7
acetyl	CC(=O)C1CCN(C#N)CC1	CC(=O)[C-]1CCN(C#N)CC1	1486.5
carboxy	N#CN1CCC(C(=O)O)CC1	N#CN1CC[C-](C(=O)O)CC1	1487.8
methylsulfonyl	CS(=O)(=O)C1CCN(C#N)CC1	CS(=O)(=O)[C-]1CCN(C#N)CC1	1489.3
methoxycarbonyl	COC(=O)C1CCN(C#N)CC1	COC(=O)[C-]1CCN(C#N)CC1	1501.1
cyano	N#CC1CCN(C#N)CC1	N#C[C-]1CCN(C#N)CC1	1512.6
carbamoyl	N#CN1CCC(C(N)=O)CC1	N#CN1CC[C-](C(N)=O)CC1	1515.9